Bond lengths and angles of N[C@](O)(CC(F)(F)F)C(=O)O, calculated (isolated molecules, atoms numbered as in the SMILES, hydrogens last)

| bond | length (Å) |
| --- | --- |
| N1-C2 | 1.439 |
| C2-O3 | 1.411 |
| C2-C4 | 1.534 |
| C4-C5 | 1.507 |
| C5-F6 | 1.336 |
| C5-F7 | 1.342 |
| C5-F8 | 1.336 |
| C2-C9 | 1.547 |
| C9=O10 | 1.203 |
| C9-O11 | 1.323 |
| N1-H12 | 1.012 |
| N1-H13 | 1.010 |
| O3-H14 | 0.966 |
| C4-H15 | 1.088 |
| C4-H16 | 1.089 |
| O11-H17 | 0.975 |

| angle | value (degrees) |
| --- | --- |
| N1-C2-O3 | 110.9 |
| N1-C2-C4 | 112.2 |
| N1-C2-C9 | 109.2 |
| O3-C2-C4 | 107.3 |
| O3-C2-C9 | 106.7 |
| C4-C2-C9 | 110.4 |
| C2-C4-C5 | 117.6 |
| C4-C5-F6 | 112.5 |
| C4-C5-F7 | 112.2 |
| C4-C5-F8 | 110.3 |
| F6-C5-F7 | 107.2 |
| F6-C5-F8 | 107.5 |
| F7-C5-F8 | 106.9 |
| C2-C9-O10 | 120.3 |